Acidities, calculated (isolated molecules, 298.15 K, ±2 kJ/mol):

SC1COOC1

{"ion_formed": "[S-]C1COOC1", "atom": "S", "deprotonation_enthalpy_kj_per_mol": 1428}

CC(=O)[SiH3]

{"ion_formed": "[CH2-]C(=O)[SiH3]", "atom": "C", "deprotonation_enthalpy_kj_per_mol": 1489}

CCCC(O)(C#N)c1ccncc1

{"ion_formed": "CCCC([O-])(C#N)c1ccncc1", "atom": "O", "deprotonation_enthalpy_kj_per_mol": 1440}

COC(=O)c1ccc(C(C)C)c(OC(C)=O)c1

{"ion_formed": "[CH2-]C(=O)Oc1cc(C(=O)OC)ccc1C(C)C", "atom": "C", "deprotonation_enthalpy_kj_per_mol": 1501}

C=CCC=CN(C)CO

{"ion_formed": "C=CCC=CN(C)C[O-]", "atom": "O", "deprotonation_enthalpy_kj_per_mol": 1530}